## Conformers, computed (gas phase, atoms numbered as in the SMILES, hydrogens last, ±0.1 kcal/mol)

### CN(C)[C@@]12CCCO[C@@H]1NCNC2

conformer	shape	ΔE (kcal/mol)
1	C1-N2-C4-C5 -81°; N2 on C4 equatorial; C13 on C4 axial; N10 on C9 equatorial; N2 on C4 axial; C5 on C4 equatorial; O8 on C9 axial	0.00
2	C1-N2-C4-C5 150°; N2 on C4 equatorial; C13 on C4 axial; N10 on C9 equatorial; N2 on C4 axial; C5 on C4 equatorial; O8 on C9 axial	3.11
3	C1-N2-C4-C5 77°; N2 on C4 equatorial; C13 on C4 axial; N10 on C9 equatorial; N2 on C4 axial; C5 on C4 equatorial; O8 on C9 axial	4.04
4	C1-N2-C4-C5 -57°	5.70
5	C1-N2-C4-C5 75°	6.68

### CN(C)[C@@]12CCCOCC[C@@H]1[C@@H](/C=N/O)[C@@H](S(N)(=O)=O)C2

conformer	shape	ΔE (kcal/mol)
1	C1-N2-C4-C5 62°; C11-C12-C13-N14 -131°; C13-N14-O15-H41 -177°; C12-C16-S17-N18 -65°; C16-S17-N18-H43 -69°	0.00
2	C1-N2-C4-C5 62°; C11-C12-C13-N14 -118°; C13-N14-O15-H41 177°; C12-C16-S17-N18 63°; C16-S17-N18-H43 113°	2.08
3	C1-N2-C4-C5 50°; C11-C12-C13-N14 -108°; C13-N14-O15-H41 178°; C12-C16-S17-N18 42°; C16-S17-N18-H43 68°; hydrogen bond N18-H···N2 1.98 Å	2.48
4	C1-N2-C4-C5 63°; C11-C12-C13-N14 1°; C13-N14-O15-H41 -176°; C12-C16-S17-N18 178°; C16-S17-N18-H43 -66°	2.55
5	C1-N2-C4-C5 62°; C11-C12-C13-N14 -123°; C13-N14-O15-H41 -179°; C12-C16-S17-N18 -65°; C16-S17-N18-H43 -126°	3.09

### CN(C)[C@@]12CCCOCC[C@H]1[C@@H](/C=N\O)[C@@H](S(N)(=O)=O)C2

conformer	shape	ΔE (kcal/mol)
1	C1-N2-C4-C5 -178°; C11-C12-C13-N14 -98°; C13-N14-O15-H41 -178°; C12-C16-S17-N18 -47°; C16-S17-N18-H43 -126°	0.00
2	C1-N2-C4-C5 -51°; C11-C12-C13-N14 -135°; C13-N14-O15-H41 174°; C12-C16-S17-N18 -58°; C16-S17-N18-H43 58°; hydrogen bond N18-H···O15 2.15 Å	0.08
3	C1-N2-C4-C5 179°; C11-C12-C13-N14 -96°; C13-N14-O15-H41 -176°; C12-C16-S17-N18 71°; C16-S17-N18-H43 123°	0.37
4	C1-N2-C4-C5 178°; C11-C12-C13-N14 -97°; C13-N14-O15-H41 -175°; C12-C16-S17-N18 -170°; C16-S17-N18-H43 115°	1.47
5	C1-N2-C4-C5 173°; C11-C12-C13-N14 -97°; C13-N14-O15-H41 -179°; C12-C16-S17-N18 -47°; C16-S17-N18-H43 106°	3.09